## Electron affinities of radicals, computed (gas phase, 298.15 K, ±2 kJ/mol)

| radical | anion | electron affinity (kJ/mol) |
| --- | --- | --- |
| [CH2]C(=O)CPCOc1ccccc1 | [CH2-]C(=O)CPCOc1ccccc1 | 230.9 |
| CC(=O)[CH]PCOc1ccccc1 | CC(=O)[CH-]PCOc1ccccc1 | 230.5 |
| [CH2]C(=O)CPCc1ccc([N+](=O)[O-])cc1 | [CH2-]C(=O)CPCc1ccc([N+](=O)[O-])cc1 | 241.3 |
| CC(=O)[CH]PCc1ccc([N+](=O)[O-])cc1 | CC(=O)[CH-]PCc1ccc([N+](=O)[O-])cc1 | 254.7 |
| [CH2]C(=O)CPc1ccc(N)cc1 | [CH2-]C(=O)CPc1ccc(N)cc1 | 201.5 |
| CC(=O)[CH]Pc1ccc(N)cc1 | CC(=O)[CH-]Pc1ccc(N)cc1 | 216.3 |
| CC(=O)CPc1ccc([NH])cc1 | CC(=O)CPc1ccc([NH-])cc1 | 212.0 |
| [CH2]C(=O)NCP | [CH2-]C(=O)NCP | 164.1 |
| CC(=O)[N]CP | CC(=O)[N-]CP | 257.9 |